Computed conformers of Cc1cc([C@@H](O)c2ccnnn2)cc(S)c1O (isolated molecules, atoms numbered as in the SMILES, hydrogens last, machine-learned potential, ±0.004 eV):

conformer: shape | relative energy (eV)
1: C3-C4-C5-O6 -47°; C4-C5-O6-H23 138°; C4-C5-C7-C8 47°; C13-C14-S15-H27 100°; C14-C16-O17-H28 -5°; hydrogen bond O6-H···N12 1.98 Å | 0.000
2: C3-C4-C5-O6 137°; C4-C5-O6-H23 141°; C4-C5-C7-C8 43°; C13-C14-S15-H27 95°; C14-C16-O17-H28 -3°; hydrogen bond O6-H···N12 1.99 Å | 0.000
3: C3-C4-C5-O6 146°; C4-C5-O6-H23 -52°; C4-C5-C7-C8 -107°; C13-C14-S15-H27 -96°; C14-C16-O17-H28 3° | 0.027
4: C3-C4-C5-O6 -43°; C4-C5-O6-H23 139°; C4-C5-C7-C8 45°; C13-C14-S15-H27 -178°; C14-C16-O17-H28 -180°; hydrogen bond O6-H···N12 1.98 Å | 0.089